Bond strengths of CCC(C)CO, calculated (gas phase, 298.15 K, ±1.8 kJ/mol):

bond  radicals formed                        bond dissociation enthalpy (kJ/mol)
O-H   CCC(C)C[O] + hydrogen atom ([H])       436
C-H   [CH2]CC(C)CO + hydrogen atom ([H])     423
C-H   [CH2]C(CC)CO + hydrogen atom ([H])     423
C-H   C[CH]C(C)CO + hydrogen atom ([H])      411
C-H   CC[C](C)CO + hydrogen atom ([H])       406
C-H   CCC(C)[CH]O + hydrogen atom ([H])      398
C-O   [CH2]C(C)CC + hydroxyl radical ([OH])  394
C-C   methyl radical ([CH3]) + [CH2]C(C)CO   372
C-C   CC[CH]CO + methyl radical ([CH3])      371
C-C   ethyl radical ([CH2]C) + C[CH]CO       364
C-C   C[CH]CC + [CH2]O                       354